Bond dissociation enthalpies (calculated, gas phase, 298.15 K, ±0.03 eV):

**c1cc(CC2CCCCc3nn[nH]c3S2)cs1**

bond: radicals formed, bond dissociation enthalpy (eV)
- C-C: [c]1ccsc1 + [CH2]C1CCCCc2nn[nH]c2S1, 4.634
- C-C: [CH2]c1ccsc1 + [CH]1CCCCc2nn[nH]c2S1, 3.229
- C-H: [c]1cc(CC2CCCCc3nn[nH]c3S2)cs1 + [H], 5.122
- C-H: [c]1cscc1CC1CCCCc2nn[nH]c2S1 + [H], 4.990
- C-H: [CH](c1ccsc1)C1CCCCc2nn[nH]c2S1 + [H], 3.960
- C-H: c1cc(C[C]2CCCCc3nn[nH]c3S2)cs1 + [H], 4.111
- C-H: [CH]1CCCc2nn[nH]c2SC1Cc1ccsc1 + [H], 4.096
- C-H: [CH]1CCc2nn[nH]c2SC(Cc2ccsc2)C1 + [H], 4.141
- C-H: [CH]1CCC(Cc2ccsc2)Sc2[nH]nnc2C1 + [H], 4.296
- C-H: [CH]1CCCC(Cc2ccsc2)Sc2[nH]nnc21 + [H], 3.880
- N-H: c1cc(CC2CCCCC3=C([N]N=N3)S2)cs1 + [H], 4.248
- C-H: [c]1sccc1CC1CCCCc2nn[nH]c2S1 + [H], 5.110

**c1cc(CC2CNCC3CCCC32)[nH]n1**

- C-C: [c]1ccn[nH]1 + [CH2]C1CNCC2CCCC12, 4.877
- C-C: [CH2]c1ccn[nH]1 + [CH]1CNCC2CCCC12, 3.424
- C-H: [c]1cc(CC2CNCC3CCCC32)[nH]n1 + [H], 5.097
- C-H: [c]1cn[nH]c1CC1CNCC2CCCC21 + [H], 5.293
- C-H: [CH](c1ccn[nH]1)C1CNCC2CCCC12 + [H], 3.876
- C-H: c1cc(C[C]2CNCC3CCCC23)[nH]n1 + [H], 4.270
- C-H: [CH]1NCC2CCCC2C1Cc1ccn[nH]1 + [H], 4.080
- N-H: c1cc(CC2C[N]CC3CCCC32)[nH]n1 + [H], 4.111
- C-H: [CH]1NCC(Cc2ccn[nH]2)C2CCCC12 + [H], 4.053
- C-H: c1cc(CC2CNC[C]3CCCC32)[nH]n1 + [H], 4.201
- C-H: [CH]1CCC2C1CNCC2Cc1ccn[nH]1 + [H], 4.285
- C-H: [CH]1CC2CNCC(Cc3ccn[nH]3)C2C1 + [H], 4.157
- C-H: [CH]1CCC2CNCC(Cc3ccn[nH]3)C12 + [H], 4.275
- C-H: c1cc(CC2CNCC3CCC[C]32)[nH]n1 + [H], 4.212
- N-H: C1=N[N]C(CC2CNCC3CCCC32)=C1 + [H], 4.629

**c1cc(CCC23CCCC2CCCCN3)c2sncc2c1**

- C-C: [c]1cccc2cnsc12 + [CH2]CC12CCCC1CCCCN2, 4.592
- C-C: [CH2]c1cccc2cnsc12 + [CH2]C12CCCC1CCCCN2, 3.359
- C-C: [CH2]Cc1cccc2cnsc12 + C1CCC2CCC[C]2NC1, 3.406
- C-H: [c]1cc(CCC23CCCC2CCCCN3)c2sncc2c1 + [H], 4.913
- C-H: [c]1ccc2cnsc2c1CCC12CCCC1CCCCN2 + [H], 4.876
- C-H: [CH](CC12CCCC1CCCCN2)c1cccc2cnsc12 + [H], 3.812
- C-H: [CH](Cc1cccc2cnsc12)C12CCCC1CCCCN2 + [H], 4.244
- C-H: [CH]1CCC2CCCCNC12CCc1cccc2cnsc12 + [H], 4.250
- C-H: [CH]1CC2CCCCNC2(CCc2cccc3cnsc23)C1 + [H], 4.197
- C-H: [CH]1CCC2(CCc3cccc4cnsc34)NCCCCC12 + [H], 4.153
- C-H: c1cc(CCC23CCC[C]2CCCCN3)c2sncc2c1 + [H], 4.018
- C-H: [CH]1CCCNC2(CCc3cccc4cnsc34)CCCC12 + [H], 4.200
- C-H: [CH]1CCNC2(CCc3cccc4cnsc34)CCCC2C1 + [H], 4.196
- C-H: [CH]1CCC2CCCC2(CCc2cccc3cnsc23)NC1 + [H], 4.310
- C-H: [CH]1CCCC2CCCC2(CCc2cccc3cnsc23)N1 + [H], 3.978
- N-H: c1cc(CCC23CCCC2CCCC[N]3)c2sncc2c1 + [H], 4.062
- C-H: [c]1nsc2c(CCC34CCCC3CCCCN4)cccc12 + [H], 4.762
- C-H: [c]1ccc(CCC23CCCC2CCCCN3)c2sncc12 + [H], 4.910

**c1cc(CCCC2CCC2CNc2cncc3c2NCC3)c[nH]1**

- C-C: [c]1cc[nH]c1 + [CH2]CCC1CCC1CNc1cncc2c1NCC2, 4.854
- C-C: [CH2]c1cc[nH]c1 + [CH2]CC1CCC1CNc1cncc2c1NCC2, 3.513
- C-C: [CH2]Cc1cc[nH]c1 + [CH2]C1CCC1CNc1cncc2c1NCC2, 3.993
- C-C: [CH2]CCc1cc[nH]c1 + [CH]1CCC1CNc1cncc2c1NCC2, 4.057
- C-C: [CH]1CCC1CCCc1cc[nH]c1 + [CH2]Nc1cncc2c1NCC2, 3.776
- C-N: [CH2]C1CCC1CCCc1cc[nH]c1 + [NH]c1cncc2c1NCC2, 3.060
- C-N: [NH]CC1CCC1CCCc1cc[nH]c1 + [c]1cncc2c1NCC2, 4.508
- C-H: [c]1cc(CCCC2CCC2CNc2cncc3c2NCC3)c[nH]1 + [H], 5.145
- C-H: [c]1c[nH]cc1CCCC1CCC1CNc1cncc2c1NCC2 + [H], 5.148
- C-H: [CH](CCC1CCC1CNc1cncc2c1NCC2)c1cc[nH]c1 + [H], 3.822
- C-H: [CH](Cc1cc[nH]c1)CC1CCC1CNc1cncc2c1NCC2 + [H], 4.294
- C-H: [CH](CCc1cc[nH]c1)C1CCC1CNc1cncc2c1NCC2 + [H], 4.212
- C-H: c1cc(CCC[C]2CCC2CNc2cncc3c2NCC3)c[nH]1 + [H], 4.262
- C-H: [CH]1CC(CNc2cncc3c2NCC3)C1CCCc1cc[nH]c1 + [H], 4.343
- C-H: [CH]1CC(CCCc2cc[nH]c2)C1CNc1cncc2c1NCC2 + [H], 4.286
- C-H: c1cc(CCCC2CC[C]2CNc2cncc3c2NCC3)c[nH]1 + [H], 4.270
- C-H: [CH](Nc1cncc2c1NCC2)C1CCC1CCCc1cc[nH]c1 + [H], 3.909
- N-H: c1cc(CCCC2CCC2C[N]c2cncc3c2NCC3)c[nH]1 + [H], 3.625
- C-H: [c]1ncc2c(c1NCC1CCC1CCCc1cc[nH]c1)NCC2 + [H], 4.591
- C-H: [c]1ncc(NCC2CCC2CCCc2cc[nH]c2)c2c1CCN2 + [H], 4.657
- N-H: c1cc(CCCC2CCC2CNc2cncc3c2[N]CC3)c[nH]1 + [H], 3.484
- C-H: [CH]1Cc2cncc(NCC3CCC3CCCc3cc[nH]c3)c2N1 + [H], 3.981
- C-H: [CH]1CNc2c1cncc2NCC1CCC1CCCc1cc[nH]c1 + [H], 3.725
- C-H: [c]1[nH]ccc1CCCC1CCC1CNc1cncc2c1NCC2 + [H], 5.125
- N-H: C1=CC(CCCC2CCC2CNc2cncc3c2NCC3)=C[N]1 + [H], 4.010

**c1cc(CCCC2CCCCCC2)[nH]n1**

- C-C: [c]1ccn[nH]1 + [CH2]CCC1CCCCCC1, 4.809
- C-C: [CH2]c1ccn[nH]1 + [CH2]CC1CCCCCC1, 3.337
- C-C: [CH2]Cc1ccn[nH]1 + [CH2]C1CCCCCC1, 3.866
- C-C: [CH2]CCc1ccn[nH]1 + [CH]1CCCCCC1, 3.696
- C-H: [c]1cc(CCCC2CCCCCC2)[nH]n1 + [H], 5.073
- C-H: [c]1cn[nH]c1CCCC1CCCCCC1 + [H], 5.217
- C-H: [CH](CCC1CCCCCC1)c1ccn[nH]1 + [H], 3.846
- C-H: [CH](Cc1ccn[nH]1)CC1CCCCCC1 + [H], 4.243
- C-H: [CH](CCc1ccn[nH]1)C1CCCCCC1 + [H], 4.292
- C-H: c1cc(CCC[C]2CCCCCC2)[nH]n1 + [H], 4.029
- C-H: [CH]1CCCCCC1CCCc1ccn[nH]1 + [H], 4.154
- C-H: [CH]1CCCCC(CCCc2ccn[nH]2)C1 + [H], 4.162
- C-H: [CH]1CCCC(CCCc2ccn[nH]2)CC1 + [H], 4.163
- N-H: C1=N[N]C(CCCC2CCCCCC2)=C1 + [H], 4.568

**c1cc(CCCC2CCCCS2)ccn1**

- C-C: [c]1ccncc1 + [CH2]CCC1CCCCS1, 4.446
- C-C: [CH2]c1ccncc1 + [CH2]CC1CCCCS1, 3.387
- C-C: [CH2]Cc1ccncc1 + [CH2]C1CCCCS1, 3.874
- C-C: [CH2]CCc1ccncc1 + [CH]1CCCCS1, 3.594
- C-H: [c]1cc(CCCC2CCCCS2)ccn1 + [H], 4.639
- C-H: [c]1cnccc1CCCC1CCCCS1 + [H], 4.899
- C-H: [CH](CCC1CCCCS1)c1ccncc1 + [H], 3.899
- C-H: [CH](Cc1ccncc1)CC1CCCCS1 + [H], 4.236
- C-H: [CH](CCc1ccncc1)C1CCCCS1 + [H], 4.169
- C-H: c1cc(CCC[C]2CCCCS2)ccn1 + [H], 3.898
- C-H: [CH]1CCCSC1CCCc1ccncc1 + [H], 4.224
- C-H: [CH]1CCSC(CCCc2ccncc2)C1 + [H], 4.266
- C-H: [CH]1CCC(CCCc2ccncc2)SC1 + [H], 4.240
- C-H: [CH]1CCCC(CCCc2ccncc2)S1 + [H], 4.056